# Bond strengths (computed, gas phase, 298.15 K, ±0.5 kcal/mol)

## NCc1cccnc1N[N+](=O)[O-]

bond	radicals formed	bond dissociation enthalpy (kcal/mol)
C-N	amino radical, [NH2] + [CH2]c1cccnc1N[N+](=O)[O-]	75.2
C-C	[CH2]N + O=[N+]([O-])Nc1[c]cccn1	97.3
C-N	NCc1[c]nccc1 + [NH][N+](=O)[O-]	101.9
N-H	[NH]Cc1cccnc1N[N+](=O)[O-] + hydrogen atom, [H]	99.9
C-H	N[CH]c1cccnc1N[N+](=O)[O-] + hydrogen atom, [H]	80.8
C-H	NCc1[c]ccnc1N[N+](=O)[O-] + hydrogen atom, [H]	113.3
C-H	NCc1c[c]cnc1N[N+](=O)[O-] + hydrogen atom, [H]	113.8
C-H	NCc1cc[c]nc1N[N+](=O)[O-] + hydrogen atom, [H]	108.9
N-H	NCc1cccnc1[N][N+](=O)[O-] + hydrogen atom, [H]	91.7
N-N	[NH]c1ncccc1CN + O=[N+][O-]	35.9

## NCc1ncccc1C(=O)O

bond	radicals formed	bond dissociation enthalpy (kcal/mol)
C-N	amino radical, [NH2] + [CH2]c1ncccc1C(=O)O	77.1
C-C	[CH2]N + O=C(O)c1[c]nccc1	93.8
C-C	NCc1[c]cccn1 + O=[C]O	106.9
C-O	NCc1ncccc1[C]=O + hydroxyl radical, [OH]	110.9
N-H	[NH]Cc1ncccc1C(=O)O + hydrogen atom, [H]	102.3
C-H	N[CH]c1ncccc1C(=O)O + hydrogen atom, [H]	75.8
C-H	NCc1n[c]ccc1C(=O)O + hydrogen atom, [H]	107.8
C-H	NCc1nc[c]cc1C(=O)O + hydrogen atom, [H]	113.8
C-H	NCc1ncc[c]c1C(=O)O + hydrogen atom, [H]	114.5
O-H	NCc1ncccc1C([O])=O + hydrogen atom, [H]	111.7

## NCc1ncccc1C1CC1

bond	radicals formed	bond dissociation enthalpy (kcal/mol)
C-N	amino radical, [NH2] + [CH2]c1ncccc1C1CC1	74.6
C-C	[CH2]N + [c]1ncccc1C1CC1	90.1
C-C	NCc1[c]cccn1 + [CH]1CC1	112.1
N-H	[NH]Cc1ncccc1C1CC1 + hydrogen atom, [H]	99.4
C-H	N[CH]c1ncccc1C1CC1 + hydrogen atom, [H]	76.0
C-H	NCc1n[c]ccc1C1CC1 + hydrogen atom, [H]	107.4
C-H	NCc1nc[c]cc1C1CC1 + hydrogen atom, [H]	113.3
C-H	NCc1ncc[c]c1C1CC1 + hydrogen atom, [H]	111.5
C-H	NCc1ncccc1[C]1CC1 + hydrogen atom, [H]	96.9
C-H	NCc1ncccc1C1[CH]C1 + hydrogen atom, [H]	108.7

## NCc1ncccc1CC(=O)O

bond	radicals formed	bond dissociation enthalpy (kcal/mol)
C-N	amino radical, [NH2] + [CH2]c1ncccc1CC(=O)O	78.6
C-C	[CH2]N + O=C(O)Cc1[c]nccc1	95.3
C-C	NCc1[c]cccn1 + [CH2]C(=O)O	101.8
C-C	[CH2]c1cccnc1CN + O=[C]O	83.5
C-O	NCc1ncccc1C[C]=O + hydroxyl radical, [OH]	112.0
N-H	[NH]Cc1ncccc1CC(=O)O + hydrogen atom, [H]	101.7
C-H	N[CH]c1ncccc1CC(=O)O + hydrogen atom, [H]	80.1
C-H	NCc1n[c]ccc1CC(=O)O + hydrogen atom, [H]	107.9
C-H	NCc1nc[c]cc1CC(=O)O + hydrogen atom, [H]	113.6
C-H	NCc1ncc[c]c1CC(=O)O + hydrogen atom, [H]	113.1
C-H	NCc1ncccc1[CH]C(=O)O + hydrogen atom, [H]	92.8
O-H	NCc1ncccc1CC([O])=O + hydrogen atom, [H]	111.9

## 3-(4-aminophenyl)pyridine, Nc1ccc(-c2cccnc2)cc1

bond	radicals formed	bond dissociation enthalpy (kcal/mol)
C-N	amino radical, [NH2] + [c]1ccc(-c2cccnc2)cc1	104.7
C-C	Nc1cc[c]cc1 + [c]1cccnc1	119.6
N-H	[NH]c1ccc(-c2cccnc2)cc1 + hydrogen atom, [H]	90.3
C-H	Nc1[c]cc(-c2cccnc2)cc1 + hydrogen atom, [H]	113.3
C-H	Nc1c[c]c(-c2cccnc2)cc1 + hydrogen atom, [H]	112.4
C-H	Nc1ccc(-c2[c]ccnc2)cc1 + hydrogen atom, [H]	111.8
C-H	Nc1ccc(-c2c[c]cnc2)cc1 + hydrogen atom, [H]	112.9
C-H	Nc1ccc(-c2cc[c]nc2)cc1 + hydrogen atom, [H]	107.6
C-H	Nc1ccc(-c2[c]nccc2)cc1 + hydrogen atom, [H]	106.4

## Nc1ccc(-c2cccnc2[N+](=O)[O-])cc1

bond	radicals formed	bond dissociation enthalpy (kcal/mol)
C-N	amino radical, [NH2] + O=[N+]([O-])c1ncccc1-c1cc[c]cc1	105.4
C-C	Nc1cc[c]cc1 + O=[N+]([O-])c1[c]cccn1	119.7
N-H	[NH]c1ccc(-c2cccnc2[N+](=O)[O-])cc1 + hydrogen atom, [H]	91.7
C-H	Nc1[c]cc(-c2cccnc2[N+](=O)[O-])cc1 + hydrogen atom, [H]	113.5
C-H	Nc1c[c]c(-c2cccnc2[N+](=O)[O-])cc1 + hydrogen atom, [H]	112.8
C-H	Nc1ccc(-c2[c]ccnc2[N+](=O)[O-])cc1 + hydrogen atom, [H]	113.1
C-H	Nc1ccc(-c2c[c]cnc2[N+](=O)[O-])cc1 + hydrogen atom, [H]	113.9
C-H	Nc1ccc(-c2cc[c]nc2[N+](=O)[O-])cc1 + hydrogen atom, [H]	109.4
C-N	Nc1ccc(-c2[c]nccc2)cc1 + O=[N+][O-]	63.4